# Geometry and vibrations (computed, isolated molecules, Å, at the energy minimum)

## OC/C=C\C=C/CO, C6H10O2

Vibrational wavenumbers, cm⁻¹: 60, 104, 165, 188, 202, 240, 302, 307, 449, 465, 609, 613, 689, 748, 789, 929, 956, 976, 997, 1007, 1024, 1071, 1082, 1085, 1192, 1216, 1273, 1284, 1356, 1381, 1408, 1434, 1446, 1460, 1506, 1517, 1680, 1697, 3041, 3043, 3090, 3128, 3134, 3139, 3158, 3167, 3733, 3847
Zero-point energy: 403.1 kJ/mol
Entropy at 298.15 K (vibrations below 60 cm^-1 counted as 60): 385.7 J/(mol K)
Rotational constants (GHz): 2.314, 1.945, 1.191

18
C6H10O2
O -2.2204 -0.1830 0.9350
C -1.2089 0.7695 1.2178
C -0.8388 1.5842 0.0133
C 0.3484 1.5775 -0.6044
C 1.4965 0.7181 -0.2595
C 1.5337 -0.6141 -0.3886
C 0.4189 -1.4480 -0.9384
O -0.3392 -2.1227 0.0740
H -1.7664 -0.9771 0.6274
H -0.3233 0.2858 1.6325
H -1.6151 1.4359 1.9794
H -1.6071 2.2524 -0.3577
H 0.5097 2.2787 -1.4168
H 2.3951 1.2221 0.0811
H 2.4438 -1.1347 -0.1102
H 0.8150 -2.1827 -1.6423
H -0.2998 -0.8224 -1.4605
H 0.2579 -2.6396 0.6178

## OC/C=C\C=C\CO, C6H10O2

Vibrational wavenumbers, cm⁻¹: 44, 54, 111, 146, 182, 272, 295, 330, 343, 419, 470, 548, 614, 772, 857, 941, 949, 981, 1018, 1022, 1054, 1066, 1116, 1157, 1199, 1222, 1267, 1295, 1326, 1360, 1370, 1411, 1420, 1455, 1513, 1518, 1660, 1709, 3021, 3050, 3094, 3098, 3148, 3152, 3164, 3174, 3835, 3836
Zero-point energy: 401.1 kJ/mol
Entropy at 298.15 K (vibrations below 60 cm^-1 counted as 60): 402.3 J/(mol K)
Rotational constants (GHz): 6.199, 0.642, 0.614

18
C6H10O2
O 3.1376 -0.6601 1.8561
C 1.7841 -0.2333 1.9742
C 0.8388 -1.2889 1.4993
C -0.0523 -1.1748 0.5008
C -0.3035 0.0079 -0.3068
C -1.2086 0.0375 -1.2955
C -1.4793 1.2456 -2.1294
O -2.8382 1.6580 -2.0412
H 3.2805 -0.9191 0.9434
H 1.6360 -0.0489 3.0373
H 1.6311 0.7116 1.4512
H 0.9238 -2.2409 2.0096
H -0.6579 -2.0411 0.2586
H 0.2723 0.9042 -0.1082
H -1.8071 -0.8423 -1.5085
H -1.3166 1.0302 -3.1846
H -0.8026 2.0558 -1.8429
H -3.0382 1.7986 -1.1135

## OC/C=C/C=C/Cl, C5H7ClO

Vibrational wavenumbers, cm⁻¹: 62, 97, 132, 185, 283, 300, 334, 368, 507, 524, 788, 847, 867, 946, 953, 1008, 1050, 1117, 1166, 1198, 1238, 1310, 1319, 1326, 1375, 1422, 1512, 1638, 1703, 3022, 3095, 3143, 3156, 3180, 3210, 3835
Zero-point energy: 288.4 kJ/mol
Entropy at 298.15 K (vibrations below 60 cm^-1 counted as 60): 375.5 J/(mol K)
Rotational constants (GHz): 14.528, 0.558, 0.553

14
C5H7ClO
O 0.6052 2.2342 -2.0541
C -0.4803 1.5540 -1.4358
C -0.0772 0.2115 -0.9228
C -0.1812 -0.1491 0.3636
C 0.2192 -1.4492 0.8674
C 0.0967 -1.7786 2.1557
Cl 0.5713 -3.3133 2.7724
H 1.3172 2.2873 -1.4131
H -1.2351 1.4571 -2.2148
H -0.9083 2.1500 -0.6247
H 0.3383 -0.4809 -1.6471
H -0.5903 0.5563 1.0803
H 0.6304 -2.1666 0.1686
H -0.3059 -1.1127 2.9042

## OC/C=C/C=C\OC(F)(F)F, C6H7F3O2

Vibrational wavenumbers, cm⁻¹: 12, 47, 79, 80, 140, 177, 200, 245, 332, 410, 421, 443, 472, 531, 585, 626, 642, 742, 752, 850, 906, 927, 956, 1006, 1042, 1077, 1116, 1164, 1211, 1212, 1250, 1278, 1308, 1320, 1328, 1370, 1420, 1446, 1512, 1677, 1726, 3026, 3097, 3153, 3170, 3196, 3234, 3835
Zero-point energy: 339.4 kJ/mol
Entropy at 298.15 K (vibrations below 60 cm^-1 counted as 60): 445.4 J/(mol K)
Rotational constants (GHz): 2.921, 0.348, 0.335

18
C6H7F3O2
O 1.0689 -2.3290 -3.1565
C 1.0641 -0.9608 -2.7672
C 1.3228 -0.7982 -1.3060
C 0.4643 -0.2025 -0.4674
C 0.7162 -0.0553 0.9535
C -0.1117 0.5360 1.8145
O -1.3116 1.0645 1.3625
C -2.0711 1.6706 2.2946
F -2.4221 0.8394 3.2770
F -1.4439 2.7008 2.8637
F -3.1621 2.1128 1.7043
H 0.4030 -2.7810 -2.6342
H 1.8568 -0.4963 -3.3517
H 0.1203 -0.4775 -3.0346
H 2.2517 -1.2134 -0.9289
H -0.4646 0.2002 -0.8536
H 1.6371 -0.4496 1.3596
H 0.0819 0.6392 2.8705

## OC/C=C\C=C/OC(F)(F)F, C6H7F3O2

Vibrational wavenumbers, cm⁻¹: 15, 36, 50, 90, 104, 198, 223, 252, 321, 401, 439, 447, 507, 561, 612, 626, 650, 741, 757, 804, 899, 926, 950, 1002, 1014, 1062, 1096, 1156, 1212, 1216, 1257, 1277, 1284, 1323, 1356, 1394, 1422, 1478, 1518, 1662, 1721, 3048, 3098, 3165, 3188, 3211, 3235, 3836
Zero-point energy: 340.0 kJ/mol
Entropy at 298.15 K (vibrations below 60 cm^-1 counted as 60): 445.7 J/(mol K)
Rotational constants (GHz): 3.501, 0.346, 0.340

18
C6H7F3O2
O 0.1669 -3.4412 1.9232
C -0.6521 -2.7092 1.0177
C 0.1592 -2.1063 -0.0826
C 0.2585 -0.8011 -0.3832
C -0.4302 0.2822 0.2957
C -0.3080 1.5679 -0.0371
O 0.5124 1.9360 -1.0916
C 0.5548 3.2546 -1.3645
F 1.3769 3.4336 -2.3770
F 0.9908 3.9693 -0.3260
F -0.6434 3.7390 -1.6931
H 0.8594 -2.8520 2.2296
H -1.2365 -1.9562 1.5490
H -1.3502 -3.4390 0.6104
H 0.7390 -2.8130 -0.6638
H 0.9037 -0.5129 -1.2026
H -1.0868 0.0740 1.1266
H -0.8143 2.3744 0.4694